Bond lengths and angles (calculated, isolated molecules, atoms numbered as in the SMILES, hydrogens last)

**CC(C)(C)CO/C=C/O**

bond: length (Å)
- C1-C2: 1.526
- C2-C3: 1.526
- C2-C4: 1.526
- C2-C5: 1.521
- C5-O6: 1.416
- O6-C7: 1.361
- C7=C8: 1.335
- C8-O9: 1.373

angle: value (degrees)
- C1-C2-C3: 109.8
- C1-C2-C4: 109.8
- C1-C2-C5: 107.3
- C3-C2-C4: 110.1
- C3-C2-C5: 109.9
- C4-C2-C5: 109.9
- C2-C5-O6: 109.5
- C5-O6-C7: 115.6
- O6-C7-C8: 127.1
- C7-C8-O9: 124.0

**CC(C)(C)CO/C=C\O**

bond: length (Å)
- C1-C2: 1.526
- C2-C3: 1.526
- C2-C4: 1.526
- C2-C5: 1.520
- C5-O6: 1.423
- O6-C7: 1.373
- C7=C8: 1.332
- C8-O9: 1.360

angle: value (degrees)
- C1-C2-C3: 109.7
- C1-C2-C4: 109.8
- C1-C2-C5: 107.3
- C3-C2-C4: 110.0
- C3-C2-C5: 110.0
- C4-C2-C5: 109.9
- C2-C5-O6: 109.9
- C5-O6-C7: 113.4
- O6-C7-C8: 118.9
- C7-C8-O9: 123.4

**CC(C)(C)CO/C=C/c1ccc(F)cc1**

bond: length (Å)
- C1-C2: 1.526
- C2-C3: 1.526
- C2-C4: 1.527
- C2-C5: 1.521
- C5-O6: 1.420
- O6-C7: 1.350
- C7=C8: 1.340
- C8-C9: 1.468
- C9:C10: 1.398
- C10:C11: 1.390
- C11:C12: 1.381
- C12-F13: 1.345
- C12:C14: 1.383
- C14:C15: 1.388
- C15:C9: 1.400

angle: value (degrees)
- C1-C2-C3: 110.1
- C1-C2-C4: 109.8
- C1-C2-C5: 110.0
- C3-C2-C4: 109.8
- C3-C2-C5: 109.9
- C4-C2-C5: 107.2
- C2-C5-O6: 109.3
- C5-O6-C7: 116.5
- O6-C7-C8: 127.5
- C7-C8-C9: 123.3
- C8-C9-C10: 119.2
- C8-C9-C15: 122.8
- C10-C9-C15: 118.0
- C9-C10-C11: 121.6

**CC(C)(C)CO/C=C\c1ccco1**

bond: length (Å)
- C1-C2: 1.526
- C2-C3: 1.526
- C2-C4: 1.526
- C2-C5: 1.520
- C5-O6: 1.424
- O6-C7: 1.352
- C7=C8: 1.340
- C8-C9: 1.440
- C9:C10: 1.366
- C10:C11: 1.429
- C11:C12: 1.355
- C12:O13: 1.358
- O13:C9: 1.368

angle: value (degrees)
- C1-C2-C3: 110.1
- C1-C2-C4: 109.8
- C1-C2-C5: 109.9
- C3-C2-C4: 109.8
- C3-C2-C5: 109.9
- C4-C2-C5: 107.4
- C2-C5-O6: 109.3
- C5-O6-C7: 114.7
- O6-C7-C8: 121.9
- C7-C8-C9: 125.0
- C8-C9-C10: 134.9
- C8-C9-O13: 115.5
- C10-C9-O13: 109.7
- C9-C10-C11: 106.4

**CC(C)/C=C\OCC1CC1**

bond: length (Å)
- C1-C2: 1.528
- C2-C3: 1.527
- C2-C4: 1.498
- C4=C5: 1.332
- C5-O6: 1.364
- O6-C7: 1.421
- C7-C8: 1.498
- C8-C9: 1.501
- C9-C10: 1.503
- C10-C8: 1.502

angle: value (degrees)
- C1-C2-C3: 110.5
- C1-C2-C4: 110.3
- C3-C2-C4: 110.5
- C2-C4-C5: 125.5
- C4-C5-O6: 122.6
- C5-O6-C7: 114.4
- O6-C7-C8: 112.7
- C7-C8-C9: 119.8
- C7-C8-C10: 118.3
- C9-C8-C10: 60.0
- C8-C9-C10: 60.0
- C9-C10-C8: 59.9

**CC(C)/C=C\OCC=O**

bond: length (Å)
- C1-C2: 1.527
- C2-C3: 1.528
- C2-C4: 1.498
- C4=C5: 1.331
- C5-O6: 1.371
- O6-C7: 1.410
- C7-C8: 1.515
- C8=O9: 1.204

angle: value (degrees)
- C1-C2-C3: 110.5
- C1-C2-C4: 110.3
- C3-C2-C4: 110.4
- C2-C4-C5: 125.6
- C4-C5-O6: 122.2
- C5-O6-C7: 113.6
- O6-C7-C8: 111.9
- C7-C8-O9: 122.8